**Calculated tautomers (gas phase, 298.15 K, machine-learned potential, ±1.5 kJ/mol)**

tautomer A,tautomer B,ΔH (A to B) (kJ/mol),ΔG (A to B) (kJ/mol),B at equilibrium (%)
OCC1=NCC(O)=N1,OCc1nc(O)c[nH]1,-16.3,-18.1,>99
O=C1CNC(CO)=N1,OCc1nc(O)c[nH]1,6.3,8.5,3
O=C1CN=C(CO)N1,OCc1nc(O)c[nH]1,23.2,23.6,<1
OCc1ncc(O)[nH]1,OCc1nc(O)c[nH]1,-19.9,-18.7,>99
C=C(O)c1cc(C=O)ccn1,CC(=O)c1cc(C=O)ccn1,-34.7,-37.9,>99